## Computed enthalpies of isomers of C5H9F3N2O (isolated molecules, 298.15 K, ±0.2 kcal/mol)

isomer: ΔH relative to the lowest isomer listed (kcal/mol)
- N[C@H]1CNC[C@H]1OC(F)(F)F: 1.0
- N[C@H]1CNC[C@@H]1OC(F)(F)F: 0.0